Isomers of C8H11NO4 (computed, gas phase, 298.15 K, ±1 kJ/mol):

{"isomer": "CC(=O)N[C@@H](C=O)/C=C\\CC(=O)O", "enthalpy_above_the_lowest_of_these_kj_per_mol": 0}
{"isomer": "CC(=O)N[C@@H](C=O)/C=C/CC(=O)O", "enthalpy_above_the_lowest_of_these_kj_per_mol": 8}